## Calculated reaction thermochemistry (gas phase, 298.15 K, ±0.6 kcal/mol)

reaction: type; reaction enthalpy (kcal/mol)
- NC(=O)CC(=O)OCBr + water (O) → ammonia (N) + O=C(O)CC(=O)OCBr: hydrolysis of the C(=O)-N bond; 3.8